**Acidities (computed, isolated molecules, 298.15 K, ±0.5 kcal/mol)**

**C1CCC2CNC2CC1**

ion formed: atom, deprotonation enthalpy (kcal/mol)
- C1CCC2C[N-]C2CC1: N, 392.1

**C1CCC2CNCC2C1**

- C1CCC2C[N-]CC2C1: N, 391.4